Reaction thermochemistry (calculated, isolated molecules, 298.15 K, ±0.6 kcal/mol):

reaction: type | reaction enthalpy (kcal/mol)
CCC(=O)CB(O)O + CN = CCC(CB(O)O)=NC + O: imine formation with methylamine | 4.1
CCC(=O)CB(O)O + C#N = CCC(O)(C#N)CB(O)O: addition of hydrogen cyanide to the carbonyl group | -7.5
CCC(=O)CB(O)O + ClCl = CC(Cl)C(=O)CB(O)O + Cl: chlorination of a saturated carbon | -27.3
CCC(=O)CB(O)O + ClCl = CCC(=O)C(Cl)B(O)O + Cl: chlorination of a saturated carbon | -22.8
CCC(=O)CC#N + O = CCC(O)(O)CC#N: hydration of the carbonyl group | -7.0
CCC(=O)CC#N + ClCl = CC(Cl)C(=O)CC#N + Cl: chlorination of a saturated carbon | -27.3
CCC(=O)CC#N + C = CC + CC(=O)CC#N: exchange of groups with methane | 3.1
CCC(=O)CC#N + O = CCC(=O)CC(N)=O: addition of water to the C≡N bond | -20.4
CCC(=O)CC(=O)OC + ClCl = COC(=O)CC(=O)CCCl + Cl: chlorination of a saturated carbon | -27.8
CCC(=O)CC(=O)OC + ClCl = COC(=O)CC(=O)C(C)Cl + Cl: chlorination of a saturated carbon | -28.7
CCC(=O)CC(=O)OC + [H][H] = CCC(O)CC(=O)OC: hydrogenation of the C=O bond | -17.1
CCC(=O)CC(=O)OC + CO = CCC(O)(CC(=O)OC)OC: addition of methanol to the carbonyl group | -12.2
CCC(=O)CC(C)C + C = CCC + CCC(=O)CC: exchange of groups with methane | 4.3
CCC(=O)CC(C)C + CO = CCC(O)(CC(C)C)OC: addition of methanol to the carbonyl group | -5.7
CCC(=O)CC(C)C + C = CC(C)C + CCC(C)=O: exchange of groups with methane | 2.6
CCC(=O)CC(C)C + NO = CCC(CC(C)C)=NO + O: oxime formation | -9.8
CCC(=O)CC=O + OO = CCC(=O)CC(=O)O + O: oxidation of the C(=O)-H group with hydrogen peroxide | -88.5
CCC(=O)CC=O + CN = CCC(CC=O)=NC + O: imine formation with methylamine | 0.2
CCC(=O)CC=O + ClCl = CCC(=O)C(Cl)C=O + Cl: chlorination of a saturated carbon | -25.2
CCC(=O)CC=O + [H][H] = CCC(O)CC=O: hydrogenation of the C=O bond | -17.1
CCC(=O)CC=[N+]=[N-] + NO = CCC(CC=[N+]=[N-])=NO + O: oxime formation | -10.7
CCC(=O)CC=[N+]=[N-] + CO = CCC(O)(CC=[N+]=[N-])OC: addition of methanol to the carbonyl group | -10.6
CCC(=O)CC=[N+]=[N-] + C = CCC + [N-]=[N+]=CCC=O: exchange of groups with methane | 10.3
CCC(=O)CC=[N+]=[N-] + ClCl = CC(Cl)C(=O)CC=[N+]=[N-] + Cl: chlorination of a saturated carbon | -28.2
CCC(=O)CCC(C)=O + O = CCC(O)(O)CCC(C)=O: hydration of the carbonyl group | -5.2
CCC(=O)CCC(C)=O + CO = CCC(O)(CCC(C)=O)OC: addition of methanol to the carbonyl group | -8.4
CCC(=O)CCC(C)=O + NO = CCC(CCC(C)=O)=NO + O: oxime formation | -8.4
CCC(=O)CCC(C)=O + [H][H] = CCC(=O)CCC(C)O: hydrogenation of the C=O bond | -12.9
CCC(=O)CCc1ccccc1 + C = CCC(=O)CC + Cc1ccccc1: exchange of groups with methane | 3.2
CCC(=O)CCc1ccccc1 + C#N = CCC(O)(C#N)CCc1ccccc1: addition of hydrogen cyanide to the carbonyl group | -10.4
CCC(=O)CCc1ccccc1 + [H][H] = CCC(O)CCc1ccccc1: hydrogenation of the C=O bond | -12.8
CCC(=O)CCc1ccccc1 + ClCl = CCC(=O)CCc1cccc(Cl)c1 + Cl: chlorination of the aromatic ring | -29.6
CCC(=O)CN(C)C + NO = CCC(CN(C)C)=NO + O: oxime formation | -11.1
CCC(=O)CN(C)C + ClCl = CCC(=O)CN(C)CCl + Cl: chlorination of a saturated carbon | -33.8
CCC(=O)CN(C)C + [H][H] = CCC(O)CN(C)C: hydrogenation of the C=O bond | -16.8
CCC(=O)CN(C)C + CN = CCC(CN(C)C)=NC + O: imine formation with methylamine | 0.2
CCC(=O)COS(C)(=O)=O + O = CCC(=O)CO + CS(=O)(=O)O: hydrolysis of the sulfonate or sulfate | 1.3
CCC(=O)COS(C)(=O)=O + C#N = CCC(O)(C#N)COS(C)(=O)=O: addition of hydrogen cyanide to the carbonyl group | -11.8
CCC(=O)COS(C)(=O)=O + ClCl = CCC(=O)C(Cl)OS(C)(=O)=O + Cl: chlorination of a saturated carbon | -25.8
CCC(=O)COS(C)(=O)=O + C = CCC=O + CCOS(C)(=O)=O: exchange of groups with methane | 7.1
CCC(=O)CS + [H][H] = CCC(O)CS: hydrogenation of the C=O bond | -16.1
CCC(=O)CS + CO = CCC(O)(CS)OC: addition of methanol to the carbonyl group | -11.4
CCC(=O)CS + C = CC + CC(=O)CS: exchange of groups with methane | 3.0
CCC(=O)CS + ClCl = O=C(CS)CCCl + Cl: chlorination of a saturated carbon | -27.7
CCC(=O)Cc1ccc(OC)cc1 + CN = CCC(Cc1ccc(OC)cc1)=NC + O: imine formation with methylamine | 0.4
CCC(=O)Cc1ccc(OC)cc1 + NO = CCC(Cc1ccc(OC)cc1)=NO + O: oxime formation | -10.6
CCC(=O)Cc1ccc(OC)cc1 + O = CCC(O)(O)Cc1ccc(OC)cc1: hydration of the carbonyl group | -6.3
CCC(=O)Cc1ccc(OC)cc1 + ClCl = CCC(=O)Cc1ccc(OC)cc1Cl + Cl: chlorination of the aromatic ring | -29.7